Calculated conformers (gas phase, atoms numbered as in the SMILES, hydrogens last, ±0.4 kJ/mol)

C1C[C@H]2CNC[C@@H]3NCO[C@]23O1

conformer,shape,energy above the lowest (kJ/mol)
1,C2 on C3 axial; N8 on C7 equatorial; O10 on C11 axial; O12 on C11 equatorial,0.0
2,C2 on C3 equatorial; N8 on C7 axial; O10 on C11 equatorial; O12 on C11 axial,6.1
3,differs in other angles,10.9

C1C[C@H]2CNC[C@H]3SCC[C@@]23C1

conformer,shape,energy above the lowest (kJ/mol)
1,C2 on C3 equatorial; S8 on C7 equatorial; C10 on C11 axial; C12 on C11 equatorial,0.0
2,differs in other angles,13.2
3,differs in other angles,24.1

C1C[C@H]2CNC[C@@H]3SCC[C@]23C1

conformer,shape,energy above the lowest (kJ/mol)
1,C2 on C3 axial; S8 on C7 equatorial; C10 on C11 axial; C12 on C11 equatorial,0.0
2,C2 on C3 equatorial; S8 on C7 axial; C10 on C11 equatorial; C12 on C11 axial,7.4
3,differs in other angles,15.6
4,differs in other angles,26.1

C1C[C@H]2CNCC[C@]2(CN[C@@]23CCC[C@@H]2CCN3)C1

conformer,shape,energy above the lowest (kJ/mol)
1,C7-C8-C9-N10 -58°; C8-C9-N10-C11 -169°; C9-N10-C11-C12 67°; C2 on C3 equatorial; C9 on C8 axial; C19 on C8 equatorial,0.0
2,C7-C8-C9-N10 -53°; C8-C9-N10-C11 -175°; C9-N10-C11-C12 -59°; C2 on C3 equatorial; C9 on C8 axial; C19 on C8 equatorial,4.9
3,C7-C8-C9-N10 -171°; C8-C9-N10-C11 158°; C9-N10-C11-C12 178°; C2 on C3 equatorial; C9 on C8 axial; C19 on C8 equatorial,11.9
4,C7-C8-C9-N10 -63°; C8-C9-N10-C11 168°; C9-N10-C11-C12 69°; C2 on C3 equatorial; C9 on C8 axial; C19 on C8 equatorial,12.4
5,C7-C8-C9-N10 -166°; C8-C9-N10-C11 -162°; C9-N10-C11-C12 -53°; C2 on C3 equatorial; C9 on C8 axial; C19 on C8 equatorial,14.4

C1C[C@H]2CNCC[C@]23CCN[C@H]3C1

conformer,shape,energy above the lowest (kJ/mol)
1,C4 on C3 equatorial; C7 on C8 axial; C9 on C8 equatorial; N11 on C12 equatorial; C2 on C3 axial; C9 on C8 axial; C12 on C8 equatorial,0.0
2,differs in other angles,23.3

C1C[C@H]2CNCC[C@]23CCN[C@@H]3C1

conformer,shape,energy above the lowest (kJ/mol)
1,C4 on C3 equatorial; C7 on C8 axial; C9 on C8 equatorial; N11 on C12 axial; C2 on C3 axial; C9 on C8 axial; C12 on C8 equatorial,0.0
2,C4 on C3 axial; C7 on C8 equatorial; C9 on C8 axial; N11 on C12 equatorial; C2 on C3 equatorial; C9 on C8 equatorial; C12 on C8 axial,9.7
3,differs in other angles,28.2
4,differs in other angles,29.4